Relaxed molecules, calculated positions (Å). Atoms in no particular order

atom x y z
H1 0.151 -2.192 -0.582
C2 0.237 0.312 1.210
H3 -1.328 -1.250 -0.427
H4 -0.522 -0.212 1.772
H5 1.085 0.659 1.780
C6 -0.224 1.184 0.086
Cl7 0.604 2.704 -0.202
H8 -1.281 1.264 -0.117
C9 0.471 -0.099 -0.224
H10 -0.371 -1.146 -1.905
H11 1.489 0.013 -0.570
C12 -0.312 -1.235 -0.821

Bonds of each atom but hydrogen, with their lengths:
C2: H4 1.080, H5 1.079, C6 1.495, C9 1.510
C6: C2 1.495, Cl7 1.755, H8 1.079, C9 1.492
Cl7: C6 1.755
C9: C2 1.510, C6 1.492, H11 1.081, C12 1.503
C12: H1 1.090, H3 1.090, C9 1.503, H10 1.089

SMILES: C[C@@H]1C[C@H]1Cl

Atoms in the order of the SMILES: C12, C9, C2, C6, Cl7

---

atom x y z
H1 0.017 -1.192 2.441
C2 -0.426 -1.321 -1.958
H3 -1.175 1.322 1.567
H4 -0.838 -2.097 -2.588
N5 1.208 0.392 -1.654
H6 1.129 -0.769 -3.345
C7 -1.030 0.252 1.438
N8 -0.254 -0.227 2.575
C9 -0.434 -0.030 0.078
C10 0.673 0.651 -0.453
C11 0.672 -0.582 -2.384
O12 1.186 2.106 1.389
H13 -1.841 -1.582 -0.364
H14 2.136 2.247 -0.390
H15 0.590 0.325 2.654
H16 -2.015 -0.217 1.472
C17 -0.979 -1.034 -0.721
C18 1.381 1.758 0.245

Bonds of each atom but hydrogen, with their lengths:
C2: H4 1.081, C11 1.390, C17 1.385
N5: C10 1.340, C11 1.330
C7: H3 1.087, N8 1.458, C9 1.511, H16 1.091
N8: H1 1.011, C7 1.458, H15 1.012
C9: C7 1.511, C10 1.404, C17 1.394
C10: N5 1.340, C9 1.404, C18 1.488
C11: C2 1.390, N5 1.330, H6 1.080
O12: C18 1.212
C17: C2 1.385, C9 1.394, H13 1.082
C18: C10 1.488, O12 1.212, H14 1.101

Double bond: O12=C18
Aromatic bonds: C2:C11, C2:C17, N5:C10, N5:C11, C9:C10, C9:C17

SMILES: NCc1cccnc1C=O

Atoms in the order of the SMILES: N8, C7, C9, C17, C2, C11, N5, C10, C18, O12

---

atom x y z
C1 1.799 1.326 -1.736
H2 -0.188 0.855 -2.364
H3 1.942 2.137 -2.435
F4 3.969 1.668 -0.909
C5 0.443 -0.443 -0.775
C6 -0.857 -1.165 -0.791
N7 -1.194 -2.269 0.092
H8 3.512 -0.299 0.696
C9 -2.279 1.095 1.680
H10 -0.505 -2.330 0.840
H11 -1.997 1.553 2.621
H12 -2.934 -0.981 -0.005
C13 2.817 0.979 -0.866
C14 -1.893 -1.004 0.291
C15 2.690 -0.057 0.039
H16 -2.043 1.773 0.856
H17 1.394 -1.573 0.790
C18 1.495 -0.767 0.079
O19 -0.635 -0.546 2.228
H20 -1.269 -1.285 -1.786
C21 0.616 0.603 -1.685
C22 -1.524 -0.188 1.484
H23 -3.354 0.915 1.655

Bonds of each atom but hydrogen, with their lengths:
C1: H3 1.080, C13 1.383, C21 1.387
F4: C13 1.343
C5: C6 1.487, C18 1.393, C21 1.397
C6: C5 1.487, N7 1.453, C14 1.507, H20 1.084
N7: C6 1.453, H10 1.019, C14 1.459
C9: H11 1.084, H16 1.093, C22 1.502, H23 1.090
C13: C1 1.383, F4 1.343, C15 1.381
C14: C6 1.507, N7 1.459, H12 1.083, C22 1.492
C15: H8 1.080, C13 1.381, C18 1.391
C18: C5 1.393, C15 1.391, H17 1.080
O19: C22 1.213
C21: C1 1.387, H2 1.082, C5 1.397
C22: C9 1.502, C14 1.492, O19 1.213

Double bond: O19=C22
Aromatic bonds: C1:C13, C1:C21, C5:C18, C5:C21, C13:C15, C15:C18

SMILES: CC(=O)[C@@H]1N[C@@H]1c1ccc(F)cc1

Atoms in the order of the SMILES: C9, C22, O19, C14, N7, C6, C5, C18, C15, C13, F4, C1, C21

---

atom x y z
H1 -0.199 2.291 -1.801
C2 -0.363 0.664 -0.454
H3 0.899 0.791 1.245
H4 1.346 2.967 0.040
H5 -2.203 -0.480 -0.447
H6 -1.010 -3.745 0.169
C7 1.011 0.791 0.157
H8 -2.002 -2.414 2.423
C9 -0.808 1.489 -1.413
H10 0.073 -1.328 1.417
O11 -1.266 -3.722 1.093
C12 -0.900 -1.338 0.940
C13 -1.824 -2.437 1.349
H14 3.428 2.900 -1.205
C15 1.768 2.013 -0.254
H16 1.594 -0.101 -0.089
H17 3.354 1.054 -1.253
H18 -2.787 -2.320 0.844
H19 -1.798 1.362 -1.830
C20 -1.221 -0.424 0.014
C21 2.909 1.990 -0.942

Bonds of each atom but hydrogen, with their lengths:
C2: C7 1.509, C9 1.341, C20 1.463
C7: C2 1.509, H3 1.094, C15 1.495, H16 1.094
C9: H1 1.079, C2 1.341, H19 1.082
O11: H6 0.959, C13 1.424
C12: H10 1.084, C13 1.493, C20 1.340
C13: H8 1.089, O11 1.424, C12 1.493, H18 1.094
C15: H4 1.084, C7 1.495, C21 1.333
C20: C2 1.463, H5 1.086, C12 1.340
C21: H14 1.080, C15 1.333, H17 1.082

Double bonds: C2=C9, C12=C20, C15=C21

SMILES: C=CCC(=C)/C=C/CO

Atoms in the order of the SMILES: C21, C15, C7, C2, C9, C20, C12, C13, O11

---

atom x y z
H1 1.056 2.478 0.264
C2 0.300 1.062 1.667
C3 -1.013 2.121 -0.216
H4 1.829 -1.998 -0.275
C5 1.326 1.259 2.761
H6 0.851 -3.236 0.527
C7 0.833 -2.239 0.094
C8 0.117 2.278 0.787
N9 -1.123 3.334 -1.029
C10 0.397 -1.247 1.141
C11 -0.638 -3.253 -3.107
H12 -1.952 1.997 0.325
H13 1.444 0.348 3.342
H14 -0.087 3.143 1.420
H15 -0.652 0.752 2.096
O16 -1.055 -1.488 -1.216
H17 -0.612 -2.316 -3.657
H18 -0.248 -4.065 -3.711
H19 -0.297 3.434 -1.607
O20 0.746 -0.007 0.792
C21 -0.119 -2.231 -1.078
H22 1.004 2.055 3.430
O23 -0.193 -1.546 2.147
H24 -1.905 3.254 -1.665
H25 -0.858 1.210 -0.801
H26 -1.660 -3.457 -2.798
O27 0.221 -3.180 -1.961
H28 2.288 1.537 2.329

Bonds of each atom but hydrogen, with their lengths:
C2: C5 1.513, C8 1.512, H15 1.089, O20 1.452
C3: C8 1.519, N9 1.464, H12 1.091, H25 1.094
C5: C2 1.513, H13 1.087, H22 1.089, H28 1.091
C7: H4 1.089, H6 1.087, C10 1.507, C21 1.510
C8: H1 1.093, C2 1.512, C3 1.519, H14 1.091
N9: C3 1.464, H19 1.013, H24 1.011
C10: C7 1.507, O20 1.335, O23 1.204
C11: H17 1.087, H18 1.085, H26 1.087, O27 1.434
O16: C21 1.203
O20: C2 1.452, C10 1.335
C21: C7 1.510, O16 1.203, O27 1.340
O23: C10 1.204
O27: C11 1.434, C21 1.340

Double bonds: C10=O23, O16=C21

SMILES: COC(=O)CC(=O)O[C@@H](C)CCN

Atoms in the order of the SMILES: C11, O27, C21, O16, C7, C10, O23, O20, C2, C5, C8, C3, N9

---

atom x y z
H1 -2.452 0.359 -1.487
H2 -1.368 -1.637 -0.280
S3 1.116 0.645 -1.801
C4 0.134 -0.895 1.038
C5 -0.689 0.075 1.755
H6 0.299 -2.045 -0.712
H7 2.669 -0.669 2.757
C8 -1.070 1.742 -2.534
H9 1.662 -1.919 3.461
C10 -0.355 -0.063 -1.256
C11 -0.349 -1.252 -0.344
N12 -1.368 0.825 2.319
N13 1.193 -1.403 1.518
H14 0.832 2.608 -3.217
H15 -1.776 2.412 -2.999
C16 0.283 1.868 -2.662
C17 -1.434 0.633 -1.721
H18 1.031 -0.261 3.325
C19 1.644 -1.024 2.841

Bonds of each atom but hydrogen, with their lengths:
S3: C10 1.721, C16 1.712
C4: C5 1.460, C11 1.507, N13 1.269
C5: C4 1.460, N12 1.158
C8: H15 1.079, C16 1.365, C17 1.422
C10: S3 1.721, C11 1.498, C17 1.366
C11: H2 1.091, C4 1.507, H6 1.088, C10 1.498
N12: C5 1.158
N13: C4 1.269, C19 1.448
C16: S3 1.712, C8 1.365, H14 1.076
C17: H1 1.080, C8 1.422, C10 1.366
C19: H7 1.088, H9 1.089, N13 1.448, H18 1.092

Double bond: C4=N13
Triple bond: C5#N12
Aromatic bonds: S3:C10, S3:C16, C8:C16, C8:C17, C10:C17

SMILES: C/N=C(\C#N)Cc1cccs1

Atoms in the order of the SMILES: C19, N13, C4, C5, N12, C11, C10, C17, C8, C16, S3